Bonds broken and formed, computed (gas phase, 298.15 K, bond dissociation enthalpies in kJ/mol, machine-learned potential, ±2 kJ/mol)

CP(C)CCN=[N+]=[N-] + methane (C) -> CCN=[N+]=[N-] + CP(C)C: ΔH 6.0 kJ/mol
  broken: C-C in CP(C)CCN=[N+]=[N-] 318.9, C-H in methane (C) 438.0
  formed: C-C in CCN=[N+]=[N-] 343.2, C-H in CP(C)C 407.7

COC(=O)CC(F)F + methane (C) -> CC(F)F + methyl acetate (COC(C)=O): ΔH -1.0 kJ/mol
  broken: C-C in COC(=O)CC(F)F 379.3, C-H in methane (C) 438.0
  formed: C-C in CC(F)F 406.2, C-H in methyl acetate (COC(C)=O) 412.1

CCCC(=NC)OC + hydrogen bromide (Br) -> CN=C(CBr)OC + ethane (CC): ΔH 26.8 kJ/mol
  broken: C-C in CCCC(=NC)OC 342.3, Br-H in hydrogen bromide (Br) 364.7
  formed: C-Br in CN=C(CBr)OC 257.4, C-H in ethane (CC) 422.8

Fc1cscc1S + ammonia (N) -> NS + Fc1ccsc1: ΔH 61.5 kJ/mol
  broken: S-C in Fc1cscc1S 381.9, N-H in ammonia (N) 448.6
  formed: S-N in NS 278.6, C-H in Fc1ccsc1 490.4